**Conformers (computed, isolated molecules, atoms numbered as in the SMILES, hydrogens last, from a machine-learned potential, ±0.1 kcal/mol)**

**C#C[C@]1(N(C)C)CC[C@H]2CC[C@H]([Si](C)(C)C)[C@H]2[C@@H]1N(C)C**

| conformer | shape | energy above the lowest (kcal/mol) |
| --- | --- | --- |
| 1 | C2-C3-N4-C5 57°; C11-C12-Si13-C14 66°; C17-C18-N19-C20 133°; C2 on C3 equatorial; N4 on C3 axial; C10 on C9 equatorial; C12 on C17 axial; N19 on C18 axial | 0.00 |
| 2 | C2-C3-N4-C5 55°; C11-C12-Si13-C14 61°; C17-C18-N19-C20 -48° | 1.77 |
| 3 | C2-C3-N4-C5 -67°; C11-C12-Si13-C14 56°; C17-C18-N19-C20 150° | 2.67 |
| 4 | C2-C3-N4-C5 -67°; C11-C12-Si13-C14 73°; C17-C18-N19-C20 -39° | 3.92 |
| 5 | C2-C3-N4-C5 56°; C11-C12-Si13-C14 65°; C17-C18-N19-C20 30° | 4.16 |

**C#C[C@]1(N(C)C)CC[C@H]2CC[C@@H]([Si](C)(C)C)[C@H]2[C@@H]1N(C)C**

| conformer | shape | energy above the lowest (kcal/mol) |
| --- | --- | --- |
| 1 | C2-C3-N4-C5 -42°; C11-C12-Si13-C14 48°; C17-C18-N19-C20 150°; C2 on C3 axial; N4 on C3 equatorial; C10 on C9 axial; C12 on C17 equatorial; N19 on C18 equatorial | 0.00 |
| 2 | C2-C3-N4-C5 -48°; C11-C12-Si13-C14 93°; C17-C18-N19-C20 -73° | 4.92 |
| 3 | C2-C3-N4-C5 36°; C11-C12-Si13-C14 -64°; C17-C18-N19-C20 148°; C2 on C3 axial; N4 on C3 equatorial; C10 on C9 axial; C12 on C17 equatorial; N19 on C18 equatorial | 5.66 |

**C#C[C@]1(N(C)c2nnc[nH]2)C[C@@H]1F**

| conformer | shape | energy above the lowest (kcal/mol) |
| --- | --- | --- |
| 1 | C2-C3-N4-C5 -73°; C3-N4-C6-N7 -160° | 0.00 |
| 2 | C2-C3-N4-C5 69°; C3-N4-C6-N7 160° | 0.77 |
| 3 | C2-C3-N4-C5 61°; C3-N4-C6-N7 -19° | 2.79 |
| 4 | C2-C3-N4-C5 106°; C3-N4-C6-N7 -159° | 3.30 |

**C#CC1(N(/C=N/O)C[N+](=O)[O-])CCCC1**

| conformer | shape | energy above the lowest (kcal/mol) |
| --- | --- | --- |
| 1 | C2-C3-N4-C5 179°; C3-N4-C5-N6 160°; C5-N6-O7-H18 175°; C3-N4-C8-N9 -83°; N4-C8-N9-O10 12° | 0.00 |
| 2 | C2-C3-N4-C5 -94°; C3-N4-C5-N6 175°; C5-N6-O7-H18 -176°; C3-N4-C8-N9 103°; N4-C8-N9-O10 -3° | 0.12 |
| 3 | C2-C3-N4-C5 169°; C3-N4-C5-N6 -159°; C5-N6-O7-H18 -174°; C3-N4-C8-N9 79°; N4-C8-N9-O10 172° | 0.13 |
| 4 | C2-C3-N4-C5 179°; C3-N4-C5-N6 -5°; C5-N6-O7-H18 -176°; C3-N4-C8-N9 -78°; N4-C8-N9-O10 -13° | 1.08 |

**C#CC1(N(/C=N\O)C[N+](=O)[O-])CCCC1**

| conformer | shape | energy above the lowest (kcal/mol) |
| --- | --- | --- |
| 1 | C2-C3-N4-C5 78°; C3-N4-C5-N6 169°; C5-N6-O7-H18 -176°; C3-N4-C8-N9 -102°; N4-C8-N9-O10 -173° | 0.00 |
| 2 | C2-C3-N4-C5 -67°; C3-N4-C5-N6 -159°; C5-N6-O7-H18 180°; C3-N4-C8-N9 -73°; N4-C8-N9-O10 140° | 0.41 |
| 3 | C2-C3-N4-C5 176°; C3-N4-C5-N6 163°; C5-N6-O7-H18 180°; C3-N4-C8-N9 76°; N4-C8-N9-O10 -171° | 1.04 |
| 4 | C2-C3-N4-C5 -173°; C3-N4-C5-N6 159°; C5-N6-O7-H18 -174°; C3-N4-C8-N9 -80°; N4-C8-N9-O10 4° | 1.28 |

**C#C[C@]1(N(COC)c2ncns2)SC[C@H](C=O)[C@@H]1C#N**

| conformer | shape | energy above the lowest (kcal/mol) |
| --- | --- | --- |
| 1 | C2-C3-N4-C5 -1°; C3-N4-C5-O6 -110°; N4-C5-O6-C7 65°; C3-N4-C8-N9 -20°; C14-C15-C16-O17 22° | 0.00 |
| 2 | C2-C3-N4-C5 -113°; C3-N4-C5-O6 -88°; N4-C5-O6-C7 176°; C3-N4-C8-N9 1°; C14-C15-C16-O17 12° | 1.82 |
| 3 | C2-C3-N4-C5 -110°; C3-N4-C5-O6 -84°; N4-C5-O6-C7 -74°; C3-N4-C8-N9 13°; C14-C15-C16-O17 119° | 1.84 |
| 4 | C2-C3-N4-C5 36°; C3-N4-C5-O6 65°; N4-C5-O6-C7 -168°; C3-N4-C8-N9 -151°; C14-C15-C16-O17 19° | 1.99 |
| 5 | C2-C3-N4-C5 5°; C3-N4-C5-O6 -114°; N4-C5-O6-C7 65°; C3-N4-C8-N9 -17°; C14-C15-C16-O17 -142° | 2.46 |